Geometry (calculated, isolated molecules, Å, at the energy minimum)

27
C8H16ClNO
H 0.061 3.041 0.357
C 3.277 -1.652 -1.250
N -1.383 -0.999 0.549
H 1.440 -1.524 0.621
H -1.114 3.043 -0.959
H 2.717 -2.165 -2.037
C -0.699 0.235 0.915
H -1.799 2.066 1.518
H -2.397 1.283 0.065
C -1.491 1.541 0.615
O 2.581 -0.519 -0.787
H 4.227 -1.309 -1.651
H -1.653 -0.946 -0.426
H 1.220 1.824 -1.413
C 0.331 1.402 -0.959
H 0.732 -1.418 -0.993
H -3.074 -2.130 1.014
C -2.560 -1.239 1.368
H 3.465 -2.360 -0.436
H -0.491 0.152 1.984
C -0.575 2.405 -0.264
Cl -0.566 0.617 -2.319
H -2.246 -1.418 2.397
H 1.322 0.944 0.813
C 0.632 0.407 0.154
H -3.277 -0.408 1.376
C 1.320 -0.872 -0.251

Structure: CN[C@@H]1CC[C@H](Cl)[C@@H]1COC

23
C7H14ClN
H -1.271 1.133 -2.035
Cl 0.956 -3.085 2.271
C -0.418 0.445 -0.340
H 1.715 0.399 -0.355
C 0.922 0.552 0.381
C -0.501 -2.009 0.246
C 1.034 -0.477 1.504
H 1.646 -2.122 0.263
H -0.611 -3.016 -0.154
H 0.152 -1.156 -1.630
C -0.609 -0.970 -0.867
H -1.582 -1.056 -1.355
H -1.214 0.649 0.397
N -0.483 1.384 -1.452
C 0.836 -1.875 0.950
H 0.269 -0.294 2.263
H -1.442 2.925 -0.316
H 0.294 3.128 -0.588
H -0.825 3.388 -1.914
H 1.056 1.551 0.795
C -0.630 2.772 -1.039
H 2.003 -0.406 1.996
H -1.296 -1.860 0.980

Structure: CN[C@H]1CC[C@H](Cl)CC1

26
C8H13F4N
C 2.644 -0.885 1.627
C 0.872 -1.238 -0.118
C -1.079 0.364 -0.278
H 1.574 -1.850 -0.682
H -1.648 -0.244 0.436
H -2.589 -0.563 -2.427
F 2.429 0.535 -0.189
F 3.493 -1.668 0.962
H 1.337 1.484 1.952
H 0.410 0.040 -1.788
F 2.006 -1.648 2.523
F 3.366 0.010 2.300
C -3.023 0.184 -1.753
H -3.723 0.790 -2.325
H -0.952 2.027 1.068
H 0.348 -1.894 0.580
H 0.206 0.159 2.207
H 0.259 2.034 -0.205
N -2.058 1.057 -1.103
C 1.646 -0.212 0.688
C -0.129 -0.557 -1.047
C -0.272 1.392 0.503
H -3.590 -0.344 -0.986
H -0.686 -1.321 -1.588
H -1.573 1.612 -1.797
C 0.732 0.735 1.443

Structure: CN[C@H]1CC[C@](F)(C(F)(F)F)CC1

26
C7H15FN2O
F -0.818 0.776 2.030
H 3.486 -2.741 -1.329
H 1.987 -2.493 -2.245
H -2.407 2.572 1.993
C 1.016 0.842 -0.238
H 1.623 1.400 -0.955
C -1.295 0.602 0.699
H -0.835 1.463 -1.174
O -2.623 0.964 0.695
C 2.435 -2.475 -1.243
H 2.949 -0.527 -1.025
H -2.574 2.999 0.270
H 1.497 0.930 0.739
H 0.537 -1.319 1.354
C 0.975 -0.629 -0.620
C -2.891 2.311 1.054
H -0.037 -2.406 0.080
N -1.256 -0.758 0.330
H -0.347 2.455 0.207
H 1.952 -3.245 -0.645
H -1.933 -1.271 0.878
H 0.521 -0.724 -1.620
H -3.967 2.380 1.170
C -0.385 1.439 -0.181
C 0.072 -1.361 0.364
N 2.318 -1.183 -0.584

Structure: CN[C@@H]1CC[C@@](F)(OC)NC1

26
C7H15FN2O
H 1.523 -0.882 -0.024
H -1.667 -2.720 2.261
H 0.900 -0.906 2.231
H -1.548 -0.343 2.082
H 2.637 1.707 -3.228
H -1.192 -3.716 0.870
H -0.485 -0.022 -1.596
N 1.439 0.005 0.456
C -0.924 -0.377 1.175
C -1.361 0.735 0.230
H 0.566 0.811 2.158
C 1.734 1.756 -2.629
H -2.379 0.554 -0.121
H -0.687 1.735 -1.559
C 1.032 0.978 -0.508
O 1.949 0.884 -1.530
H 0.886 1.437 -3.235
N -1.036 -1.668 0.506
F 1.150 2.227 0.106
H -1.376 1.675 0.783
H -1.916 -1.699 0.007
C -0.971 -2.802 1.416
C -0.418 0.864 -0.964
C 0.525 -0.115 1.585
H 1.582 2.781 -2.291
H 0.035 -2.899 1.822

Structure: CN[C@@H]1CC[C@](F)(OC)NC1

26
C8H13F4N
F -1.446 3.393 0.791
C -1.374 0.999 -0.729
C -1.165 2.260 1.450
H -1.545 1.943 -1.245
C -0.309 -0.094 1.273
H 0.292 0.090 2.165
H 0.058 -2.029 -1.561
H 0.467 -2.056 0.901
C -0.558 1.222 0.536
H 0.242 0.420 -1.982
C -0.435 -1.319 -0.898
F -2.290 1.855 2.040
H 2.594 -2.534 -0.154
N 1.724 -0.586 0.035
F -0.306 2.585 2.431
H 3.588 -1.167 -0.694
H 2.178 -0.308 0.896
C 2.572 -1.553 -0.647
H 0.399 1.640 0.217
F -2.632 0.504 -0.380
H 2.230 -1.699 -1.669
C -0.698 -0.010 -1.633
H -1.385 -1.769 -0.605
H -1.335 -0.177 -2.502
H -1.261 -0.510 1.600
C 0.396 -1.098 0.365

Structure: CN[C@@H]1CC[C@@H](F)[C@@H](C(F)(F)F)C1